# Bond lengths and angles of CCNC(=O)[C@H](N)c1ccccc1, calculated (gas phase, atoms numbered as in the SMILES, hydrogens last)

bond: length (Å)
C1-C2: 1.520
C2-N3: 1.450
N3-C4: 1.348
C4=O5: 1.220
C4-C6: 1.532
C6-N7: 1.461
C6-C8: 1.514
C8:C9: 1.395
C9:C10: 1.389
C10:C11: 1.392
C11:C12: 1.389
C12:C13: 1.392
C13:C8: 1.393

angle: value (degrees)
C1-C2-N3: 112.2
C2-N3-C4: 121.2
N3-C4-O5: 124.2
N3-C4-C6: 115.0
O5-C4-C6: 120.8
C4-C6-N7: 111.1
C4-C6-C8: 107.6
N7-C6-C8: 111.0
C6-C8-C9: 119.2
C6-C8-C13: 121.5
C9-C8-C13: 119.3
C8-C9-C10: 120.4
C9-C10-C11: 120.2
C10-C11-C12: 119.7